Calculated effects of one substituent (isolated molecules, 298.15 K, ±0.6 kcal/mol)

Bond dissociation enthalpy

| substituent | molecule | product | bond dissociation enthalpy (kcal/mol) |
| --- | --- | --- | --- |
| H | O=C1CCCCC1 (cyclohexanone) | O=C1C[CH]CCC1 + [H] | 98.7 |
| hydroxy | O=C1CCC(O)CC1 | O=C1C[CH]C(O)CC1 + [H] | 99.1 |
| cyano | N#CC1CCC(=O)CC1 | N#CC1[CH]CC(=O)CC1 + [H] | 100.0 |
| benzyl | O=C1CCC(Cc2ccccc2)CC1 | O=C1C[CH]C(Cc2ccccc2)CC1 + [H] | 99.0 |
| methylthio | CSC1CCC(=O)CC1 | CSC1[CH]CC(=O)CC1 + [H] | 97.3 |
| isopropyl | CC(C)C1CCC(=O)CC1 | CC(C)C1[CH]CC(=O)CC1 + [H] | 98.0 |
| ethynyl | C#CC1CCC(=O)CC1 | C#CC1[CH]CC(=O)CC1 + [H] | 100.1 |
| methyl | CC1CCC(=O)CC1 | CC1[CH]CC(=O)CC1 + [H] | 99.0 |

Hydration of the carbonyl group with O

| substituent | molecule | product | reaction enthalpy (kcal/mol) |
| --- | --- | --- | --- |
| 2-hydroxyethyl | O=C(CCCO)CC(O)Cl | OCCCC(O)(O)CC(O)Cl | -4.4 |
| H | CC(=O)CC(O)Cl | CC(O)(O)CC(O)Cl | -6.3 |
| methoxymethyl | COCCC(=O)CC(O)Cl | COCCC(O)(O)CC(O)Cl | -9.7 |
| cyano | N#CCC(=O)CC(O)Cl | N#CCC(O)(O)CC(O)Cl | -8.6 |
| 4-nitrophenyl | O=C(Cc1ccc([N+](=O)[O-])cc1)CC(O)Cl | O=[N+]([O-])c1ccc(CC(O)(O)CC(O)Cl)cc1 | -7.8 |
| 4-methoxyphenyl | COc1ccc(CC(=O)CC(O)Cl)cc1 | COc1ccc(CC(O)(O)CC(O)Cl)cc1 | -7.2 |

Proton affinity

| substituent | molecule | product | proton affinity (kcal/mol) |
| --- | --- | --- | --- |
| carboxy | O=Cc1ccc2ccc(C(=O)O)cc2n1 | O=Cc1ccc2ccc(C(=O)O)cc2[nH+]1 | 219.3 |
| hydroxy | O=Cc1ccc2ccc(O)cc2n1 | O=Cc1ccc2ccc(O)cc2[nH+]1 | 225.2 |
| phenyl | O=Cc1ccc2ccc(-c3ccccc3)cc2n1 | O=Cc1ccc2ccc(-c3ccccc3)cc2[nH+]1 | 226.6 |
| trifluoromethyl | O=Cc1ccc2ccc(C(F)(F)F)cc2n1 | O=Cc1ccc2ccc(C(F)(F)F)cc2[nH+]1 | 216.4 |
| methylthio | CSc1ccc2ccc(C=O)nc2c1 | CSc1ccc2ccc(C=O)[nH+]c2c1 | 225.8 |
| H | O=Cc1ccc2ccccc2n1 | O=Cc1ccc2ccccc2[nH+]1 | 222.9 |
| bromo | O=Cc1ccc2ccc(Br)cc2n1 | O=Cc1ccc2ccc(Br)cc2[nH+]1 | 220.4 |
| carbamoyl | NC(=O)c1ccc2ccc(C=O)nc2c1 | NC(=O)c1ccc2ccc(C=O)[nH+]c2c1 | 220.5 |